Proton affinities of O=Cc1cnc(Br)nc1 (computed, gas phase, 298.15 K, from a machine-learned potential, ±0.5 kcal/mol)

ion formed,atom,proton affinity (kcal/mol)
O=Cc1cnc(Br)[nH+]c1,N,203.8
[OH+]=Cc1cnc(Br)nc1,O,187.0